# Calculated conformers of CS(=O)(=O)c1n[nH]c2c3c(ccc12)[C@@H](OC(F)(F)F)C3 (gas phase, atoms numbered as in the SMILES, hydrogens last, from a machine-learned potential, ±0.4 kJ/mol)

conformer	shape	ΔE (kJ/mol)
1	C1-S2-C5-N6 -50°; C10-C14-O15-C16 -172°; C14-O15-C16-F17 -56°	0.00
2	C1-S2-C5-N6 66°; C10-C14-O15-C16 -171°; C14-O15-C16-F17 65°	0.02
3	C1-S2-C5-N6 -54°; C10-C14-O15-C16 -92°; C14-O15-C16-F17 -65°	0.05
4	C1-S2-C5-N6 70°; C10-C14-O15-C16 -92°; C14-O15-C16-F17 176°	0.11
5	C1-S2-C5-N6 2°; C10-C14-O15-C16 -92°; C14-O15-C16-F17 -65°	1.41